Reaction enthalpies from bond strengths (computed, gas phase, 298.15 K, bond dissociation enthalpies in kJ/mol, machine-learned potential, ±3 kJ/mol):

NCCC(=O)Nc1cccc(-c2ccccc2)c1 + O (water) → Oc1cccc(-c2ccccc2)c1 + NCCC(N)=O; broken C-N in NCCC(=O)Nc1cccc(-c2ccccc2)c1 469, O-H in O (water) 496; formed C-O in Oc1cccc(-c2ccccc2)c1 466, N-H in NCCC(N)=O 473; ΔH 965 - 939 = 26 kJ/mol

NCCC(=O)Nc1cccc(Br)c1 + S (hydrogen sulfide) → NCCC(=O)S + Nc1cccc(Br)c1; broken C-N in NCCC(=O)Nc1cccc(Br)c1 362, S-H in S (hydrogen sulfide) 380; formed C-S in NCCC(=O)S 313, N-H in Nc1cccc(Br)c1 384; ΔH 742 - 697 = 45 kJ/mol

NCCC(=O)Nc1cccc(CN)c1 + Br (hydrogen bromide) → NCc1cccc(NC(=O)CBr)c1 + CN (methylamine); broken C-C in NCCC(=O)Nc1cccc(CN)c1 341, Br-H in Br (hydrogen bromide) 365; formed C-Br in NCc1cccc(NC(=O)CBr)c1 276, C-H in CN (methylamine) 388; ΔH 706 - 664 = 42 kJ/mol